Isomers (computed, gas phase, 298.15 K, ±1.1 kJ/mol)

C10H9N3O2:

{"isomer": "O/N=C/c1ccnc(Cc2ccon2)c1", "delta_h_relative_to_the_lowest_isomer_listed_kj_per_mol": 0.0}
{"isomer": "O/N=C\\c1ccnc(Cc2ccon2)c1", "delta_h_relative_to_the_lowest_isomer_listed_kj_per_mol": 10.0}

C8H12O3:

{"isomer": "CO/C=C(\\CC(=O)O)C1CC1", "delta_h_relative_to_the_lowest_isomer_listed_kj_per_mol": 0.0}
{"isomer": "CO/C=C(/CC(=O)O)C1CC1", "delta_h_relative_to_the_lowest_isomer_listed_kj_per_mol": 6.3}

C16H22ClFN4O2:

{"isomer": "CCO/C(=C/NC(=O)N[C@H]1CCCCN1)c1c(Cl)ncc(F)c1C", "delta_h_relative_to_the_lowest_isomer_listed_kj_per_mol": 0.0}
{"isomer": "CCO/C(=C\\NC(=O)N[C@H]1CCCCN1)c1c(Cl)ncc(F)c1C", "delta_h_relative_to_the_lowest_isomer_listed_kj_per_mol": 13.3}

C11H19F2NO2:

{"isomer": "CC(=O)N[C@H]1CCCC[C@H]1[C@H](CO)C(F)F", "delta_h_relative_to_the_lowest_isomer_listed_kj_per_mol": 0.0}
{"isomer": "CC(=O)N[C@H]1CCCC[C@@H]1[C@H](CO)C(F)F", "delta_h_relative_to_the_lowest_isomer_listed_kj_per_mol": 3.1}
{"isomer": "CC(=O)N[C@H]1CCCC[C@@H]1[C@@H](CO)C(F)F", "delta_h_relative_to_the_lowest_isomer_listed_kj_per_mol": 3.5}
{"isomer": "CC(=O)N[C@H]1CCCC[C@H]1[C@@H](CO)C(F)F", "delta_h_relative_to_the_lowest_isomer_listed_kj_per_mol": 4.2}